# Calculated enthalpies of isomers of C11H19NOS (gas phase, 298.15 K, ±0.2 kcal/mol)

| isomer | enthalpy above the lowest of these (kcal/mol) |
| --- | --- |
| CN(C)[C@@H]1SC[C@@H]2CC[C@@H]2[C@]1(C)C=O | 0.0 |
| CN(C)[C@@H]1SC[C@H]2CC[C@@H]2[C@]1(C)C=O | 0.6 |
| CN(C)[C@@H]1SC[C@@H]2CC[C@@H]2[C@@]1(C)C=O | 1.4 |
| CN(C)[C@@H]1SC[C@@H]2CC[C@H]2[C@@]1(C)C=O | 2.2 |